# Proton affinities of CN(C)C1CC(=O)N(C=O)C1, computed (gas phase, 298.15 K, ±2 kJ/mol)

ion formed: atom; proton affinity (kJ/mol)
C[NH+](C)C1CC(=O)N(C=O)C1: N; 909
CN(C)C1CC(=[OH+])N(C=O)C1: O; 861
CN(C)C1CC(=O)N(C=[OH+])C1: O; 858